Calculated geometry and vibrations (gas phase, Å, at the energy minimum):

OB(O)[C@H](c1ccccc1)C(F)F, C8H9BF2O2

22
OB(O)[C@H](c1ccccc1)C(F)F C8H9BF2O2
O 3.1783 0.3974 1.4026
B 2.1359 0.5211 0.5383
O 2.1523 1.5192 -0.3813
C 0.9763 -0.5651 0.6385
C -0.2384 -0.2680 -0.2050
C -0.9213 0.9464 -0.0864
C -2.0334 1.2160 -0.8768
C -2.4794 0.2779 -1.8005
C -1.8082 -0.9326 -1.9271
C -0.6983 -1.2010 -1.1343
C 0.6348 -0.8378 2.0872
F 0.0672 0.2610 2.6630
F -0.2769 -1.8418 2.1910
H 3.8430 1.0766 1.2688
H 1.3591 1.5334 -0.9230
H 1.4238 -1.4990 0.2803
H -0.5918 1.6774 0.6394
H -2.5515 2.1581 -0.7669
H -3.3429 0.4882 -2.4152
H -2.1494 -1.6700 -2.6399
H -0.1856 -2.1490 -1.2315
H 1.5065 -1.1083 2.6788

Vibrational wavenumbers, cm⁻¹: 33, 57, 71, 93, 135, 143, 244, 288, 310, 357, 413, 473, 475, 524, 558, 579, 605, 627, 639, 713, 730, 782, 819, 863, 896, 941, 986, 991, 1008, 1020, 1032, 1045, 1054, 1090, 1100, 1163, 1174, 1182, 1206, 1233, 1295, 1338, 1366, 1386, 1401, 1418, 1446, 1489, 1534, 1630, 1654, 3029, 3121, 3176, 3183, 3192, 3200, 3210, 3829, 3855
Zero-point energy: 439 kJ/mol
Entropy at 298.15 K (vibrations below 60 cm^-1 counted as 60): 454.4 J/(mol K)
Rotational constants (GHz): 1.144, 0.603, 0.496

CN(C)[C@H]1COC(=O)[C@H]1CCl, C7H12ClNO2

23
CN(C)[C@H]1COC(=O)[C@H]1CCl C7H12ClNO2
C 0.0783 0.2409 1.7403
N 0.9044 0.3043 0.5441
C 2.2519 -0.1518 0.8355
C 0.3567 -0.3739 -0.6192
C -0.1965 -1.7867 -0.3735
O -1.5830 -1.6157 -0.0246
C -2.0241 -0.4044 -0.4389
O -3.1365 -0.0144 -0.2353
C -0.8986 0.3027 -1.1715
C -0.9764 1.8059 -1.0908
Cl 0.1788 2.5359 -2.2402
H -0.9138 0.6494 1.5553
H -0.0444 -0.7774 2.1339
H 0.5477 0.8466 2.5133
H 2.8810 -0.0226 -0.0434
H 2.6638 0.4497 1.6437
H 2.2951 -1.2066 1.1460
H 1.1435 -0.3972 -1.3707
H -0.1371 -2.4019 -1.2714
H 0.2853 -2.3063 0.4508
H -1.0027 0.0019 -2.2187
H -1.9698 2.1514 -1.3578
H -0.7035 2.1700 -0.1069

Vibrational wavenumbers, cm⁻¹: 57, 90, 110, 158, 180, 207, 246, 263, 284, 299, 336, 409, 465, 493, 575, 594, 724, 754, 778, 796, 863, 914, 959, 1002, 1020, 1071, 1076, 1103, 1123, 1157, 1174, 1191, 1209, 1233, 1251, 1263, 1295, 1315, 1330, 1376, 1397, 1423, 1451, 1480, 1483, 1494, 1506, 1510, 1521, 1529, 1843, 2949, 2972, 3039, 3063, 3080, 3084, 3100, 3113, 3127, 3129, 3131, 3180
Zero-point energy: 504 kJ/mol
Entropy at 298.15 K (vibrations below 60 cm^-1 counted as 60): 434.0 J/(mol K)
Rotational constants (GHz): 1.100, 0.857, 0.593